A relaxed molecule: calculated positions (Å); atoms in no particular order

Positions:
H1 -0.93 -1.74 -0.36
C2 -0.86 -1.84 -2.95
H3 0.81 -0.62 -2.64
O4 0.24 3.95 1.61
C5 -0.78 4.39 2.49
H6 -1.67 -2.43 -2.52
C7 0.01 -1.19 -2.19
H8 -1.75 4.43 1.98
H9 1.90 0.71 -0.97
F10 0.85 -6.02 -0.51
C11 -0.03 -1.22 -0.69
C12 1.12 -3.73 -0.77
C13 0.97 -4.79 0.01
C14 -0.96 1.84 1.37
C15 0.03 0.15 -0.07
C16 0.11 2.69 1.10
C17 -0.98 0.57 0.78
C18 1.13 2.28 0.25
H19 -0.50 5.39 2.80
H20 -0.86 3.74 3.36
H21 -1.81 -0.09 1.00
H22 0.94 -4.78 1.09
H23 1.13 -3.83 -1.85
H24 -0.80 -1.80 -4.03
S25 1.41 -2.16 -0.04
C26 1.09 1.02 -0.33
H27 1.95 2.96 0.05
H28 -1.76 2.14 2.02

SMILES: C=C[C@@H](S/C=C/F)c1ccc(OC)cc1